## Geometry (computed, gas phase, Å, at the energy minimum)

32
C12H14N6
N 0.154 -0.120 0.126
N -4.387 2.199 1.753
H 0.660 -0.608 -2.372
H -1.263 1.608 -0.398
C -0.342 -0.653 1.167
C 1.119 -1.357 -1.725
H 0.408 -2.172 -1.589
H 1.760 -1.470 0.324
C -1.599 -0.191 1.787
H 3.106 0.032 -3.101
C 3.631 -0.114 -1.037
H 2.230 -2.274 -3.330
C 2.421 -1.862 -2.339
N -1.926 -0.909 2.841
H -4.695 3.730 0.435
C -2.137 1.760 0.217
C -3.542 1.185 2.061
H 2.818 -2.677 -1.727
N 2.343 0.377 -0.554
H 4.406 -1.115 -2.774
N -3.055 -0.636 3.552
C -3.819 0.356 3.181
H -4.706 0.542 3.773
H 4.316 0.732 -1.086
C 3.449 -0.739 -2.409
H 2.461 0.864 0.325
C -2.388 0.910 1.325
C -4.042 2.911 0.705
C 1.385 -0.699 -0.378
N -2.953 2.746 -0.087
H 0.116 -1.497 1.690
H 4.071 -0.861 -0.358
SMILES: C(=N\[C@H]1CCCCN1)/c1nncc2ncncc12